# Geometry, calculated (isolated molecules, Å, at the energy minimum)

## C=C[C@H](F)S/C=C\CC(=O)O, C7H9FO2S

20
C=C[C@H](F)S/C=C\CC(=O)O C7H9FO2S
O -2.77 -3.39 1.01
F 1.92 2.26 -1.21
H 1.90 4.39 -0.12
S -0.14 1.01 -0.17
C -1.65 -1.76 -0.26
C 1.53 2.71 1.08
H 1.35 2.31 2.07
H -1.57 -1.18 0.66
C -0.48 -1.51 -1.16
H -2.82 -4.34 1.18
H 1.72 4.70 1.70
O -1.16 -4.13 -0.35
H 2.21 0.87 0.20
C 0.23 -0.39 -1.17
C 1.73 4.01 0.88
C 1.52 1.69 -0.01
H -0.21 -2.31 -1.85
H -2.59 -1.46 -0.73
H 1.06 -0.25 -1.86
C -1.79 -3.22 0.10

Rotational constants (GHz): 2.776, 0.326, 0.305

## C=C[C@H](F)S/C=C\CF, C6H8F2S

17
C=C[C@H](F)S/C=C\CF C6H8F2S
H 1.81 -2.07 0.64
H 0.79 -0.68 -1.05
C -2.21 -0.34 -1.75
C 1.54 -1.05 0.88
H -1.75 -0.35 -2.73
F 1.50 -1.59 3.17
C -0.77 1.56 -1.03
H 2.92 -0.41 2.39
S 0.58 1.40 0.16
H -2.30 0.56 0.15
H -2.99 -1.06 -1.55
C -1.84 0.54 -0.83
F -0.28 1.49 -2.32
C 1.86 -0.60 2.26
C 0.97 -0.29 -0.06
H 1.31 0.31 2.52
H -1.15 2.57 -0.87

Rotational constants (GHz): 2.621, 0.645, 0.583

## C=C[C@H](F)S/C=C/P(C)C, C7H12FPS

22
C=C[C@H](F)S/C=C/P(C)C C7H12FPS
C 0.64 -4.02 3.15
H 0.33 4.47 -1.48
H 0.68 3.68 0.05
C 0.09 -0.17 -0.13
P 0.30 2.06 -1.71
H 0.29 -4.97 3.53
C 0.80 -2.35 1.32
H 1.23 -3.39 3.80
H 1.34 -2.51 0.38
F 1.66 -1.69 2.17
H -0.25 -4.27 1.25
H 1.09 -0.42 -0.48
C 0.05 3.65 -0.83
C -1.04 2.22 -2.96
H -1.51 1.19 -0.18
C 0.35 -3.64 1.91
C -0.52 0.94 -0.55
H -1.99 2.47 -2.50
S -0.64 -1.34 0.95
H -1.14 1.29 -3.51
H -0.77 3.01 -3.67
H -0.99 3.78 -0.52

Rotational constants (GHz): 2.983, 0.323, 0.309

## C=C[C@H](F)S/C=C/S, C5H7FS2

15
C=C[C@H](F)S/C=C/S C5H7FS2
H -2.73 0.79 0.09
C -1.35 -0.63 -0.74
H 3.44 0.20 0.42
F -1.37 1.71 -1.05
H -0.56 -1.78 -2.30
H -0.53 0.05 -2.55
S -0.83 1.00 1.43
H 1.13 -0.73 2.57
H -1.59 -1.47 -0.11
C -1.67 0.70 -0.15
C 1.56 -0.22 1.72
S 3.25 -0.59 1.49
C -0.78 -0.79 -1.93
H 1.22 1.14 0.12
C 0.82 0.61 0.98

Rotational constants (GHz): 2.311, 0.717, 0.615

## C=C[C@H](F)S/C=C\S, C5H7FS2

15
C=C[C@H](F)S/C=C\S C5H7FS2
S 1.25 -0.16 0.87
C 0.56 0.05 -1.79
H -1.75 1.42 2.37
H -1.31 -0.79 -2.25
H 0.61 -0.64 3.34
H -0.83 0.73 -3.20
S -0.37 0.14 3.83
C -0.59 -0.01 -2.45
C -0.26 0.69 1.10
H 1.94 -1.38 -0.98
H 1.28 0.83 -1.99
C 0.97 -0.93 -0.74
C -0.86 0.82 2.30
H -0.69 1.17 0.23
F 0.05 -1.94 -0.64

Rotational constants (GHz): 3.065, 0.692, 0.658

## C=C[C@H](F)S/C=C/[S@](C)=O, C6H9FOS2

19
C=C[C@H](F)S/C=C/[S@](C)=O C6H9FOS2
H 0.84 2.72 -1.18
C -0.37 -1.64 0.75
H -1.48 0.96 -3.22
S 0.84 -1.58 2.05
S -1.35 -0.67 -1.58
H 2.33 2.11 -2.08
F -1.42 1.95 -1.48
C -0.93 0.94 -2.28
C 0.54 1.12 -2.51
H -1.02 -2.11 3.45
C -0.30 -0.71 -0.20
H -1.06 -2.47 0.77
H 0.98 0.42 -3.21
O 1.61 -0.33 1.87
H 0.25 -1.19 4.30
H -0.85 -0.35 3.17
C 1.28 2.03 -1.89
H 0.45 0.07 -0.12
C -0.33 -1.27 3.39

Rotational constants (GHz): 1.675, 0.496, 0.440